**Enthalpies of isomers (calculated, isolated molecules, 298.15 K)**

C5H11FOSi (±0.008 eV)

isomer              enthalpy above the lowest of these (eV)
C[Si](C)(C)O/C=C\F  0.000
C[Si](C)(C)O/C=C/F  0.078

C7H13Br (±0.008 eV)

isomer                 enthalpy above the lowest of these (eV)
CC[C@@H]1CCC[C@@H]1Br  0.000
CC[C@@H]1CCC[C@H]1Br   0.023

C10H10O3 (±0.02 eV)

isomer                         enthalpy above the lowest of these (eV)
O=Cc1cccc(CCC(=O)O)c1          0.000
CC(=O)Oc1cccc(C(C)=O)c1        0.219
CC(=O)Oc1ccccc1C(C)=O          0.281
CC(=O)/C=C(\O)Oc1ccccc1        0.674
O=CC/C(O)=C/Oc1ccccc1          1.781
CC(=O)/C=C/[C@@H](C=O)c1ccco1  2.138